## Acidities, computed (isolated molecules, 298.15 K, machine-learned potential, ±0.5 kcal/mol)

### COOCOC(C)=O

ion formed: atom, deprotonation enthalpy (kcal/mol)
[CH2-]C(=O)OCOOC: C, 363.7

### CC(C)(C)c1cc(N)nc(C=O)n1

CC(C)(C)c1cc([NH-])nc(C=O)n1: N, 345.0

### O=C(O)n1c(F)nc(CCO)c1Cc1nnon1

O=C([O-])n1c(F)nc(CCO)c1Cc1nnon1: O, 310.1
O=C(O)n1c(F)nc(CC[O-])c1Cc1nnon1: O, 358.9

### OCCCC=Cc1ccco1

[O-]CCCC=Cc1ccco1: O, 371.7